# Conformers of CC(=O)O/C=C\C(=O)OCCl (computed, isolated molecules, atoms numbered as in the SMILES, hydrogens last, from a machine-learned potential, ±0.1 kcal/mol)

conformer: shape, ΔE (kcal/mol)
- 1: C1-C2-O4-C5 180°; C2-O4-C5-C6 -179°; C5-C6-C7-O8 175°; C6-C7-O9-C10 177°; C7-O9-C10-Cl11 -85°, 0.00
- 2: C1-C2-O4-C5 179°; C2-O4-C5-C6 179°; C5-C6-C7-O8 0°; C6-C7-O9-C10 180°; C7-O9-C10-Cl11 -179°, 0.90
- 3: C1-C2-O4-C5 -180°; C2-O4-C5-C6 179°; C5-C6-C7-O8 -177°; C6-C7-O9-C10 -180°; C7-O9-C10-Cl11 180°, 1.17